Electron affinities of radicals (computed, gas phase, 298.15 K, ±0.02 eV):

| radical | anion | electron affinity (eV) |
| --- | --- | --- |
| [NH]C(=O)C1CCCC1C1CC1 | [NH-]C(=O)C1CCCC1C1CC1 | 2.924 |
| NC(=O)[C]1CCCC1C1CC1 | NC(=O)[C-]1CCCC1C1CC1 | 1.413 |
| C[N]S(=O)(=O)CC=O | C[N-]S(=O)(=O)CC=O | 3.285 |
| CNS(=O)(=O)[CH]C=O | CNS(=O)(=O)[CH-]C=O | 3.238 |
| [C]#CC(CCO)C(=O)NCC=C | [C-]#CC(CCO)C(=O)NCC=C | 3.624 |
| C#C[C](CCO)C(=O)NCC=C | C#C[C-](CCO)C(=O)NCC=C | 2.199 |
| C#CC(CCO)C(=O)[N]CC=C | C#CC(CCO)C(=O)[N-]CC=C | 3.386 |
| CSc1ccc(C[O])s1 | CSc1ccc(C[O-])s1 | 2.398 |